Geometry, computed (isolated molecules, Å, at the energy minimum)

**CO[C@@H]1CC[C@@H](O)[C@H]1C#Cc1cc([N+](=O)[O-])ccc1Cl, C14H14ClNO4**

34
C14H14ClNO4
C -0.214 3.519 2.679
C 0.045 2.673 1.607
C -0.260 0.749 3.013
H 1.007 1.466 -1.816
H -1.389 -4.297 -0.771
C 0.506 -0.308 -0.297
H 1.595 -0.412 -4.696
N -0.817 1.032 5.383
H -0.283 -0.318 3.166
C 1.575 -0.250 -2.537
C 0.286 0.418 0.646
H 1.344 -1.965 -1.265
C 0.026 1.278 1.751
C -0.517 1.607 4.065
O -1.074 1.809 6.290
O -0.732 -2.926 -2.098
O 1.051 1.056 -2.686
Cl 0.397 3.370 0.071
O -0.791 -0.184 5.489
C 1.304 -0.999 -3.828
C -0.502 -1.544 -2.279
H -0.189 4.588 2.528
H 2.634 -0.212 -2.269
H -0.387 -3.024 -0.046
H -0.707 3.616 4.776
H 1.875 -1.928 -3.829
H -0.503 -2.143 -4.351
H -0.752 -0.413 -4.097
C -0.197 -1.284 -3.759
C -1.161 -3.236 -0.790
H -2.058 -2.666 -0.529
C -0.501 2.986 3.926
C 0.769 -1.068 -1.508
H -1.381 -0.987 -1.939

Rotational constants (GHz): 0.526, 0.150, 0.121

**CO[C@@H]1CC[C@H](O)[C@@H]1C#Cc1cc([N+](=O)[O-])ccc1Cl, C14H14ClNO4**

34
C14H14ClNO4
C -1.038 3.997 -0.199
C 1.404 -2.635 -1.175
H 3.589 -1.951 2.095
C -2.301 1.648 -0.812
H 2.194 -3.234 0.763
C -1.098 1.601 -0.092
H 0.485 -2.153 2.059
C 3.205 -1.043 1.619
H -2.093 -2.043 0.267
C -0.475 -3.089 0.326
H 2.053 -3.398 -1.597
H 1.553 -1.721 -1.748
C -0.464 2.810 0.212
H -0.274 -3.998 -1.643
C 1.783 -2.337 0.279
O -1.846 -2.921 0.578
H -0.694 -2.292 -1.650
H 4.009 -0.319 1.529
H -3.787 2.846 -1.773
H -2.635 4.997 -1.212
C -0.530 0.361 0.316
Cl -3.115 0.182 -1.209
C -2.226 4.046 -0.912
H 2.415 -0.622 2.246
C -2.860 2.852 -1.219
C -0.049 -0.696 0.651
C -0.080 -3.046 -1.155
N -0.358 5.257 0.130
H -0.216 -4.057 0.757
C 0.441 -2.029 0.977
O 2.740 -1.313 0.314
O 0.691 5.187 0.752
H 0.464 2.817 0.762
O -0.887 6.295 -0.239

Rotational constants (GHz): 0.468, 0.174, 0.135

**CN(C)COCC(C)(C)C, C8H19NO**

29
C8H19NO
H 0.199 1.976 0.872
N -2.517 -0.956 -0.971
H -0.760 -1.967 -1.330
H 0.529 -0.244 2.071
C 1.579 -0.216 1.784
O -0.383 -0.210 -0.326
C -1.133 -0.938 -1.293
H -0.999 -0.473 -2.276
C -2.792 -1.635 0.285
C 1.761 0.531 0.466
H -4.201 0.266 -0.905
H -2.423 -1.079 1.154
H 1.814 2.489 1.381
H -3.867 -1.771 0.389
H -2.907 0.836 -1.964
C 0.991 -0.182 -0.637
H 1.149 0.335 -1.594
H -2.754 1.019 -0.206
C -3.121 0.365 -1.005
H -2.320 -2.616 0.276
H 1.937 -1.244 1.699
H 3.826 1.035 0.848
H 1.377 2.512 -0.330
H 1.371 -1.208 -0.746
H 3.619 -0.475 -0.040
C 3.236 0.540 0.076
C 1.254 1.964 0.606
H 2.143 0.273 2.579
H 3.393 1.075 -0.862

Rotational constants (GHz): 2.578, 0.608, 0.594

**N#CCCC(=O)CCC#N, C7H8N2O**

18
C7H8N2O
H -1.714 1.218 1.981
C -0.280 -0.232 0.132
O -1.171 -0.956 0.516
H 0.786 -2.765 0.259
H 0.543 1.572 0.904
C -0.330 1.266 0.323
H -0.227 1.748 -0.651
H 0.002 -2.578 -1.290
C 0.945 -0.776 -0.566
H -2.483 1.397 0.422
N 3.029 -3.182 -1.916
H 1.830 -0.478 0.000
C 0.881 -2.291 -0.716
C -1.619 1.701 1.010
C 2.075 -2.804 -1.384
H 1.036 -0.291 -1.541
N -1.651 4.299 1.324
C -1.653 3.151 1.194

Rotational constants (GHz): 5.317, 0.427, 0.399

**C[Si](C)(C)C[C@@H](S)Cl, C5H13ClSSi**

21
C5H13ClSSi
H 1.776 -0.339 -1.673
C 0.993 0.541 1.891
H -2.119 1.453 -1.503
H 0.700 -0.424 2.289
H -1.194 -1.968 0.890
H 0.932 1.101 -2.246
Cl 1.069 1.617 3.339
H 3.236 -0.131 2.168
Si -0.430 -0.098 -0.557
C -0.017 1.058 0.889
C -2.119 0.415 -1.167
C 0.801 0.059 -1.950
C -0.477 -1.855 0.074
H 0.447 -0.491 -2.824
H 0.504 -2.167 0.437
H -2.435 -0.205 -2.007
H -0.951 1.237 1.428
S 2.611 0.391 1.108
H -2.870 0.320 -0.381
H 0.312 2.030 0.513
H -0.769 -2.544 -0.720

Rotational constants (GHz): 1.727, 0.667, 0.575